# Dissociation curves of CC(=C=O)C#N and benzene (c1ccccc1), C···C (computed, gas phase, molecules kept rigid in the shapes that they have in contact, zero with the same shapes far apart, ±0.4 kJ/mol)

distance (Å)  interaction energy (kJ/mol)
2.95          -9.0
3.15          -18.2
3.35          -20.4
3.55          -19.2
3.75          -16.8
4.05          -13.0
4.35          -9.7
4.85          -5.9
5.35          -3.6
6.35          -1.8
7.35          -0.9
9.35          -0.3